Calculated enthalpies of isomers (isolated molecules, 298.15 K):

C4H9BClNO3 (±1.9 kJ/mol):

isomer	enthalpy above the lowest of these (kJ/mol)
CC(=O)NC[C@H](Cl)B(O)O	0
O=CN(CCCl)CB(O)O	46
N=C(CCCl)OCB(O)O	86

C8H8O2 (±0.8 kJ/mol):

isomer	enthalpy above the lowest of these (kJ/mol)
C#C/C=C(/C(=O)O)C1CC1	0
C#C/C=C(\C(=O)O)C1CC1	10

C6H7NO (±0.8 kJ/mol):

isomer	enthalpy above the lowest of these (kJ/mol)
N#CC/C=C/CC=O	0
N#CC/C=C\CC=O	4

C17H29N3 (±4 kJ/mol):

isomer	enthalpy above the lowest of these (kJ/mol)
CC(C)(C)[C@]1(CCCc2cnccn2)CCCNCC1	0
CC(C)(C)c1cnn(CCC[C@H]2CC[C@@H]3CC[C@@H]3C2)n1	28

C9H9NO (±0.9 kJ/mol):

isomer	enthalpy above the lowest of these (kJ/mol)
C=C/C=C(\C#N)C(=O)CC=C	0
C=C/C=C(/C#N)C(=O)CC=C	11

C21H37NO2 (±1.4 kJ/mol):

isomer	enthalpy above the lowest of these (kJ/mol)
C=C[C@H]1[C@H]2CC[C@H](C[C@H](O)OC)C[C@@H]2C[C@]2(CN)CCCCC[C@@H]12	0
C=C[C@H]1[C@H]2CC[C@H](C[C@H](O)OC)C[C@H]2C[C@@]2(CN)CCCCC[C@@H]12	4
C=C[C@H]1[C@H]2CC[C@@H](C[C@H](O)OC)C[C@H]2C[C@@]2(CN)CCCCC[C@@H]12	18
C=C[C@H]1[C@H]2CC[C@@H](C[C@H](O)OC)C[C@H]2C[C@]2(CN)CCCCC[C@H]12	27